Calculated bond lengths and angles of CC(=O)CCCCc1ccc(F)cc1 (isolated molecules, atoms numbered as in the SMILES, hydrogens last)

bond,length (Å)
C1-C2,1.505
C2=O3,1.213
C2-C4,1.513
C4-C5,1.522
C5-C6,1.527
C6-C7,1.532
C7-C8,1.510
C8:C9,1.397
C9:C10,1.390
C10:C11,1.383
C11-F12,1.344
C11:C13,1.382
C13:C14,1.392
C14:C8,1.395

angle,value (degrees)
C1-C2-O3,122.0
C1-C2-C4,116.0
O3-C2-C4,121.9
C2-C4-C5,114.5
C4-C5-C6,115.6
C5-C6-C7,115.2
C6-C7-C8,115.7
C7-C8-C9,120.9
C7-C8-C14,121.0
C9-C8-C14,118.1
C8-C9-C10,121.4
C9-C10-C11,118.6
C10-C11-F12,119.0
C10-C11-C13,122.0